Geometry and vibrations of C[C@H]1C[C@@H](NO)CCN1[C@](O)(CC(F)F)c1nn[nH]n1, C10H18F2N6O2, calculated (isolated molecules, Å, at the energy minimum):

38
C[C@H]1C[C@@H](NO)CCN1[C@](O)(CC(F)F)c1nn[nH]n1
H 0.4125 0.9464 -5.0569
H -2.0815 -2.5039 0.4424
N 1.6293 1.5571 -3.5430
N 0.5312 1.0524 -4.0634
H 2.5095 -0.2509 -0.1331
H 2.8658 -0.8295 4.2557
H 1.4360 0.1554 1.8943
N 2.5321 -1.4729 2.5083
C -1.8375 1.4920 -0.6683
O 2.1278 -1.3147 3.8818
H -2.4134 1.0424 -1.4753
C -0.4162 0.9205 -0.6818
C 1.4848 -0.9076 1.6614
H -1.3516 3.5222 -0.0218
H 2.5547 -1.9824 0.1238
O 0.3514 1.7254 0.2178
H -1.1242 0.1805 1.5334
F -3.2001 3.3831 -0.7528
H -2.3161 1.2408 0.2759
H 1.2343 1.8356 -0.1542
H 2.5191 -2.4819 2.3811
F -1.4071 3.3990 -2.0023
N -0.4079 0.7264 -3.1920
N 1.4196 1.5705 -2.2508
H -3.0237 -1.0161 0.4535
H -2.5976 -1.8043 1.9824
C -0.9496 -0.7733 1.0334
C -1.8964 2.9915 -0.7968
C 1.9135 -1.0993 0.2029
H 0.3562 -2.3425 -0.6171
N -0.4666 -0.4830 -0.3387
H 0.1200 -2.5709 1.6103
C 0.1823 1.0668 -2.0573
C -2.2450 -1.5679 0.9775
H -0.1755 -1.4422 2.9247
H 0.9405 -1.1513 -1.7377
C 0.6866 -1.3057 -0.6910
C 0.1028 -1.5077 1.8738

Harmonic vibrations (cm^-1): 35, 41, 54, 64, 81, 89, 104, 133, 155, 177, 204, 207, 219, 242, 264, 283, 324, 328, 337, 362, 397, 401, 406, 436, 453, 486, 501, 521, 544, 569, 617, 626, 671, 698, 737, 771, 806, 826, 891, 892, 912, 930, 941, 967, 993, 1000, 1026, 1038, 1060, 1074, 1075, 1113, 1124, 1136, 1139, 1151, 1154, 1158, 1165, 1190, 1197, 1211, 1240, 1253, 1274, 1277, 1294, 1323, 1334, 1337, 1343, 1354, 1376, 1384, 1390, 1402, 1412, 1414, 1416, 1424, 1441, 1473, 1492, 1494, 1497, 1497, 1498, 1503, 1521, 1554, 3010, 3026, 3032, 3054, 3059, 3081, 3088, 3094, 3104, 3110, 3112, 3121, 3138, 3152, 3449, 3655, 3761, 3838
Zero-point energy: 818 kJ/mol
Entropy at 298.15 K (vibrations below 60 cm^-1 counted as 60): 592.6 J/(mol K)
Rotational constants (GHz): 0.502, 0.233, 0.194